Calculated conformers of NCCOC1CCCCC1 (gas phase, atoms numbered as in the SMILES, hydrogens last, ±0.4 kJ/mol):

{"conformer": "1", "shape": "H11-N1-C2-C3 177°; N1-C2-C3-O4 -63°; C2-C3-O4-C5 172°; C3-O4-C5-C6 74°; O4 on C5 equatorial", "energy_above_the_lowest_kj_per_mol": 0.00}
{"conformer": "2", "shape": "H11-N1-C2-C3 -177°; N1-C2-C3-O4 63°; C2-C3-O4-C5 -163°; C3-O4-C5-C6 171°; O4 on C5 axial", "energy_above_the_lowest_kj_per_mol": 0.53}
{"conformer": "3", "shape": "H11-N1-C2-C3 62°; N1-C2-C3-O4 61°; C2-C3-O4-C5 180°; C3-O4-C5-C6 -164°; O4 on C5 equatorial", "energy_above_the_lowest_kj_per_mol": 1.52}
{"conformer": "4", "shape": "H11-N1-C2-C3 -172°; N1-C2-C3-O4 61°; C2-C3-O4-C5 86°; C3-O4-C5-C6 -153°; O4 on C5 equatorial", "energy_above_the_lowest_kj_per_mol": 5.52}
{"conformer": "5", "shape": "H11-N1-C2-C3 59°; N1-C2-C3-O4 179°; C2-C3-O4-C5 -178°; C3-O4-C5-C6 -76°; O4 on C5 equatorial", "energy_above_the_lowest_kj_per_mol": 6.46}